Distorted molecules: calculated positions (Å), relaxed positions (Å), forces (eV/Å, ±0.009) and work on the way back, half of force times distance (eV); atoms in the order of the SMILES, hydrogens last

**O=C(/C=C/CCO)OCC(F)F**

O1: at (-1.206, -0.026, 1.628); relaxed (-1.194, -0.048, 1.624); force (-0.281, 0.150, 1.404); work (-0.006)
C2: at (-0.936, -0.123, 0.477); relaxed (-0.912, -0.141, 0.457); force (1.738, -0.618, -1.175); work (0.038)
C3: at (0.454, -0.429, -0.096); relaxed (0.430, -0.400, -0.099); force (-3.843, 0.994, -0.520); work (0.061)
C4: at (1.433, -0.607, 0.714); relaxed (1.470, -0.603, 0.714); force (3.778, -0.496, 1.984); work (0.069)
C5: at (2.887, -0.835, 0.285); relaxed (2.867, -0.839, 0.251); force (-1.614, 0.305, -2.209); work (0.053)
C6: at (3.737, 0.395, 0.555); relaxed (3.751, 0.370, 0.547); force (0.948, -0.466, -0.265); work (0.014)
O7: at (3.341, 1.515, -0.230); relaxed (3.365, 1.510, -0.196); force (1.080, -0.672, 0.179); work (0.018)
O8: at (-1.832, 0.000, -0.499); relaxed (-1.823, -0.015, -0.532); force (0.347, -0.304, -1.291); work (0.025)
C9: at (-3.150, 0.191, -0.103); relaxed (-3.153, 0.211, -0.078); force (-0.798, 1.614, 2.031); work (0.043)
C10: at (-4.034, 0.207, -1.306); relaxed (-4.022, 0.216, -1.306); force (0.598, -0.015, -0.708); work (0.004)
F11: at (-5.281, 0.552, -0.969); relaxed (-5.281, 0.554, -0.934); force (-0.466, 0.152, 0.362); work (0.006)
F12: at (-4.101, -1.045, -1.846); relaxed (-4.075, -1.023, -1.847); force (0.152, 0.378, -0.009); work (0.006)
H13: at (0.530, -0.442, -1.153); relaxed (0.525, -0.438, -1.175); force (0.148, -0.090, -0.758); work (0.008)
H14: at (1.307, -0.558, 1.797); relaxed (1.291, -0.553, 1.784); force (-0.355, 0.046, -0.253); work (0.005)
H15: at (2.884, -1.032, -0.843); relaxed (2.886, -1.037, -0.820); force (0.133, 0.172, 1.449); work (0.016)
H16: at (3.237, -1.715, 0.780); relaxed (3.285, -1.706, 0.768); force (0.537, -0.425, 0.381); work (0.009)
H17: at (3.690, 0.588, 1.630); relaxed (3.745, 0.582, 1.621); force (0.141, 0.362, -0.002); work (0.003)
H18: at (4.798, 0.180, 0.276); relaxed (4.776, 0.156, 0.253); force (-0.868, 0.249, 0.288); work (0.003)
H19: at (2.461, 1.711, 0.033); relaxed (2.448, 1.705, 0.013); force (-1.168, 0.415, 0.182); work (0.005)
H20: at (-3.226, 1.162, 0.479); relaxed (-3.225, 1.170, 0.431); force (-0.078, -0.812, -0.938); work (0.019)
H21: at (-3.479, -0.541, 0.625); relaxed (-3.473, -0.579, 0.598); force (-0.012, -0.496, -0.120); work (0.011)
H22: at (-3.669, 0.925, -2.055); relaxed (-3.685, 0.909, -2.076); force (-0.116, -0.444, -0.015); work (0.005)

Sum of the work: 0.413 eV. Energy above the relaxed shape: 0.416 eV

**C/C(Br)=C/B(O)O**

C1: at (-1.188, -0.968, 1.696); relaxed (-1.196, -0.957, 1.720); force (-1.001, 1.869, 2.351); work (0.042)
C2: at (-0.219, -0.276, 0.843); relaxed (-0.188, -0.271, 0.858); force (1.763, 1.156, -2.549); work (0.011)
Br3: at (1.377, 0.274, 1.921); relaxed (1.334, 0.300, 1.874); force (-0.970, -0.322, -0.643); work (0.032)
C4: at (-0.272, -0.030, -0.537); relaxed (-0.279, -0.052, -0.455); force (-4.439, -3.386, 5.493); work (0.278)
B5: at (0.624, 0.606, -1.468); relaxed (0.694, 0.647, -1.460); force (4.526, 2.716, -0.178); work (0.213)
O6: at (0.289, 0.635, -2.760); relaxed (0.274, 0.662, -2.756); force (-0.870, -0.416, -0.234); work (0.000)
O7: at (1.854, 1.260, -1.064); relaxed (1.886, 1.225, -1.159); force (-3.597, -0.541, -6.736); work (0.272)
H8: at (-1.584, -0.204, 2.535); relaxed (-1.552, -0.283, 2.498); force (1.058, -1.751, -1.611); work (0.116)
H9: at (-0.750, -1.836, 2.179); relaxed (-0.754, -1.823, 2.210); force (0.016, 0.058, 0.150); work (0.003)
H10: at (-2.067, -1.248, 1.161); relaxed (-2.037, -1.279, 1.111); force (-0.501, -0.313, -0.619); work (0.013)
H11: at (-1.299, -0.479, -0.841); relaxed (-1.198, -0.434, -0.890); force (1.826, 0.897, -0.108); work (0.115)
H12: at (0.854, 1.175, -3.279); relaxed (0.910, 1.102, -3.325); force (0.834, 0.571, -0.648); work (0.017)
H13: at (2.140, 1.208, -0.236); relaxed (2.107, 1.165, -0.226); force (1.355, -0.536, 5.333); work (0.016)

Sum of the work: 1.129 eV. Energy above the relaxed shape: 1.134 eV